## Conformers, calculated (isolated molecules, atoms numbered as in the SMILES, hydrogens last, ±0.4 kJ/mol)

### C=C(/C=N/O)c1ccccn1

conformer: shape, ΔE (kJ/mol)
- 1: C1-C2-C3-N4 173°; C3-N4-O5-H15 179°; C1-C2-C6-C7 150°, 0.0
- 2: C1-C2-C3-N4 8°; C3-N4-O5-H15 -180°; C1-C2-C6-C7 -30°, 4.6

### C=C(/C=N\O)c1ccccn1

- 1: C1-C2-C3-N4 8°; C3-N4-O5-H15 179°; C1-C2-C6-C7 -35°, 0.0
- 2: C1-C2-C3-N4 32°; C3-N4-O5-H15 176°; C1-C2-C6-C7 -158°, 2.7
- 3: C1-C2-C3-N4 132°; C3-N4-O5-H15 -178°; C1-C2-C6-C7 157°, 3.2
- 4: C1-C2-C3-N4 136°; C3-N4-O5-H15 18°; C1-C2-C6-C7 36°; hydrogen bond O5-H···N11 1.72 Å, 12.7

### CSCNC[N+](=O)[O-]

- 1: C1-S2-C3-N4 -64°; S2-C3-N4-C5 -70°; C3-N4-C5-N6 -67°; N4-C5-N6-O7 163°, 0.0
- 2: C1-S2-C3-N4 71°; S2-C3-N4-C5 57°; C3-N4-C5-N6 -82°; N4-C5-N6-O7 151°, 0.0
- 3: C1-S2-C3-N4 -66°; S2-C3-N4-C5 173°; C3-N4-C5-N6 66°; N4-C5-N6-O7 -162°, 2.0
- 4: C1-S2-C3-N4 83°; S2-C3-N4-C5 -160°; C3-N4-C5-N6 66°; N4-C5-N6-O7 -159°, 7.7
- 5: C1-S2-C3-N4 -150°; S2-C3-N4-C5 74°; C3-N4-C5-N6 66°; N4-C5-N6-O7 21°, 9.2

### COCCO[P@@](=O)(O)OP(=O)(O)O

- 1: C1-O2-C3-C4 80°; O2-C3-C4-O5 62°; C3-C4-O5-P6 -94°; C4-O5-P6-O7 -8°; O5-P6-O8-H21 153°; hydrogen bond O8-H···O11 1.99 Å; hydrogen bond O13-H···O7 1.96 Å, 0.0
- 2: C1-O2-C3-C4 -70°; O2-C3-C4-O5 -71°; C3-C4-O5-P6 93°; C4-O5-P6-O7 1°; O5-P6-O8-H21 -141°; hydrogen bond O13-H···O2 1.67 Å, 1.9
- 3: C1-O2-C3-C4 -174°; O2-C3-C4-O5 72°; C3-C4-O5-P6 -134°; C4-O5-P6-O7 -177°; O5-P6-O8-H21 157°; hydrogen bond O8-H···O11 2.00 Å; hydrogen bond O12-H···O7 1.96 Å, 2.8
- 4: C1-O2-C3-C4 -173°; O2-C3-C4-O5 68°; C3-C4-O5-P6 -105°; C4-O5-P6-O7 -85°; O5-P6-O8-H21 23°; hydrogen bond O8-H···O2 1.74 Å; hydrogen bond O13-H···O7 1.76 Å, 4.1
- 5: C1-O2-C3-C4 65°; O2-C3-C4-O5 47°; C3-C4-O5-P6 105°; C4-O5-P6-O7 6°; O5-P6-O8-H21 65°; hydrogen bond O13-H···O2 1.69 Å, 7.6